Bond lengths and angles, computed (gas phase, atoms numbered as in the SMILES, hydrogens last)

C#CC/C=C/C=C/C=C/C(C)C:

| bond | length (Å) |
| --- | --- |
| C1#C2 | 1.205 |
| C2-C3 | 1.460 |
| C3-C4 | 1.503 |
| C4=C5 | 1.339 |
| C5-C6 | 1.447 |
| C6=C7 | 1.347 |
| C7-C8 | 1.448 |
| C8=C9 | 1.341 |
| C9-C10 | 1.497 |
| C10-C11 | 1.528 |
| C10-C12 | 1.528 |
| C1-H13 | 1.061 |
| C3-H14 | 1.093 |
| C3-H15 | 1.093 |
| C4-H16 | 1.085 |
| C5-H17 | 1.085 |
| C6-H18 | 1.086 |
| C7-H19 | 1.086 |
| C8-H20 | 1.086 |
| C9-H21 | 1.088 |
| C10-H22 | 1.093 |
| C11-H23 | 1.089 |
| C11-H24 | 1.090 |
| C11-H25 | 1.091 |
| C12-H26 | 1.090 |
| C12-H27 | 1.089 |
| C12-H28 | 1.091 |

| angle | value (degrees) |
| --- | --- |
| C1-C2-C3 | 179.6 |
| C2-C3-C4 | 114.6 |
| C3-C4-C5 | 125.7 |
| C4-C5-C6 | 123.3 |
| C5-C6-C7 | 123.8 |
| C6-C7-C8 | 123.6 |
| C7-C8-C9 | 124.2 |
| C8-C9-C10 | 124.9 |
| C9-C10-C11 | 110.6 |
| C9-C10-C12 | 110.6 |
| C11-C10-C12 | 110.3 |

C#CC/C=C/C=C/C=C\C(C)C:

| bond | length (Å) |
| --- | --- |
| C1#C2 | 1.205 |
| C2-C3 | 1.460 |
| C3-C4 | 1.503 |
| C4=C5 | 1.339 |
| C5-C6 | 1.447 |
| C6=C7 | 1.348 |
| C7-C8 | 1.449 |
| C8=C9 | 1.344 |
| C9-C10 | 1.498 |
| C10-C11 | 1.528 |
| C10-C12 | 1.528 |
| C1-H13 | 1.061 |
| C3-H14 | 1.093 |
| C3-H15 | 1.093 |
| C4-H16 | 1.085 |
| C5-H17 | 1.085 |
| C6-H18 | 1.086 |
| C7-H19 | 1.084 |
| C8-H20 | 1.085 |
| C9-H21 | 1.087 |
| C10-H22 | 1.091 |
| C11-H23 | 1.091 |
| C11-H24 | 1.090 |
| C11-H25 | 1.089 |
| C12-H26 | 1.091 |
| C12-H27 | 1.089 |
| C12-H28 | 1.090 |

| angle | value (degrees) |
| --- | --- |
| C1-C2-C3 | 179.6 |
| C2-C3-C4 | 114.5 |
| C3-C4-C5 | 125.6 |
| C4-C5-C6 | 123.2 |
| C5-C6-C7 | 123.8 |
| C6-C7-C8 | 122.8 |
| C7-C8-C9 | 126.6 |
| C8-C9-C10 | 127.7 |
| C9-C10-C11 | 110.0 |
| C9-C10-C12 | 110.0 |
| C11-C10-C12 | 110.4 |

C#CC/C=C/C=C/C=C/C(F)F:

| bond | length (Å) |
| --- | --- |
| C1#C2 | 1.205 |
| C2-C3 | 1.460 |
| C3-C4 | 1.503 |
| C4=C5 | 1.339 |
| C5-C6 | 1.447 |
| C6=C7 | 1.347 |
| C7-C8 | 1.446 |
| C8=C9 | 1.339 |
| C9-C10 | 1.488 |
| C10-F11 | 1.365 |
| C10-F12 | 1.357 |
| C1-H13 | 1.061 |
| C3-H14 | 1.093 |
| C3-H15 | 1.093 |
| C4-H16 | 1.085 |
| C5-H17 | 1.084 |
| C6-H18 | 1.086 |
| C7-H19 | 1.085 |
| C8-H20 | 1.083 |
| C9-H21 | 1.083 |
| C10-H22 | 1.090 |

| angle | value (degrees) |
| --- | --- |
| C1-C2-C3 | 179.7 |
| C2-C3-C4 | 114.5 |
| C3-C4-C5 | 125.6 |
| C4-C5-C6 | 122.9 |
| C5-C6-C7 | 123.8 |
| C6-C7-C8 | 122.9 |
| C7-C8-C9 | 123.6 |
| C8-C9-C10 | 123.5 |
| C9-C10-F11 | 109.8 |
| C9-C10-F12 | 111.5 |
| F11-C10-F12 | 107.1 |

C#CC/C=C/C=C\C=C\C(F)F:

| bond | length (Å) |
| --- | --- |
| C1#C2 | 1.205 |
| C2-C3 | 1.464 |
| C3-C4 | 1.501 |
| C4=C5 | 1.339 |
| C5-C6 | 1.450 |
| C6=C7 | 1.349 |
| C7-C8 | 1.449 |
| C8=C9 | 1.339 |
| C9-C10 | 1.488 |
| C10-F11 | 1.364 |
| C10-F12 | 1.357 |
| C1-H13 | 1.061 |
| C3-H14 | 1.093 |
| C3-H15 | 1.090 |
| C4-H16 | 1.085 |
| C5-H17 | 1.084 |
| C6-H18 | 1.084 |
| C7-H19 | 1.083 |
| C8-H20 | 1.081 |
| C9-H21 | 1.083 |
| C10-H22 | 1.090 |

| angle | value (degrees) |
| --- | --- |
| C1-C2-C3 | 178.6 |
| C2-C3-C4 | 111.9 |
| C3-C4-C5 | 123.7 |
| C4-C5-C6 | 122.6 |
| C5-C6-C7 | 126.3 |
| C6-C7-C8 | 125.5 |
| C7-C8-C9 | 122.7 |
| C8-C9-C10 | 123.5 |
| C9-C10-F11 | 109.7 |
| C9-C10-F12 | 111.5 |
| F11-C10-F12 | 107.2 |